Geometry and vibrations, computed (gas phase, Å, at the energy minimum)

C=Cc1nc(/C(S)=N\O)c(O[C@@H](C)N)nc1NO, C9H13N5O3S

Frequencies (harmonic, cm-1): 28, 37, 46, 64, 76, 91, 94, 122, 129, 185, 201, 207, 231, 248, 257, 281, 291, 314, 323, 348, 368, 376, 403, 446, 463, 476, 479, 521, 532, 556, 587, 639, 682, 688, 737, 779, 825, 833, 834, 883, 904, 909, 940, 952, 963, 1010, 1018, 1029, 1068, 1074, 1092, 1182, 1202, 1215, 1267, 1290, 1325, 1361, 1372, 1375, 1387, 1408, 1430, 1447, 1457, 1468, 1495, 1499, 1508, 1586, 1621, 1662, 1664, 1679, 2702, 3054, 3104, 3138, 3155, 3160, 3200, 3258, 3510, 3525, 3619, 3822, 3840
Zero-point energy: 146.7 kcal/mol
Entropy at 298.15 K (vibrations below 60 cm^-1 counted as 60): 593.7 J/(mol K)
Rotational constants (GHz): 0.422, 0.324, 0.214

31
C9H13N5O3S
C -1.1892 3.9244 -1.9384
C -1.7018 2.7020 -1.7764
C -1.0296 1.6378 -1.0271
N 0.2451 1.8312 -0.6538
C 0.8979 0.8522 -0.0581
C 2.3128 1.0954 0.3177
S 2.5641 2.3426 1.5261
N 3.3277 0.4902 -0.1706
O 2.9421 -0.4428 -1.1472
C 0.2662 -0.3787 0.2167
O 0.9717 -1.3186 0.8375
C 0.3134 -2.6047 1.0837
C 1.4426 -3.5419 1.4272
N -0.6625 -2.5581 2.1159
N -1.0027 -0.5727 -0.0997
C -1.6456 0.4225 -0.7169
N -2.9769 0.1393 -1.0815
O -3.8736 1.0536 -0.4393
H -0.2428 4.1901 -1.4905
H -1.7104 4.6679 -2.5223
H -2.6470 2.4456 -2.2324
H 3.8953 2.1991 1.5426
H 3.7901 -0.7942 -1.4273
H -0.1762 -2.8838 0.1535
H 1.0515 -4.5471 1.5598
H 2.1872 -3.5400 0.6356
H 1.9211 -3.2236 2.3530
H -0.2524 -2.2826 2.9975
H -1.4091 -1.9211 1.8793
H -3.2043 -0.7713 -0.6984
H -4.4046 1.3875 -1.1664

C=Cc1nc(C=C)c2nnn(CB(O)O)c2c1OC(F)(F)F, C11H10BF3N4O3

Frequencies (harmonic, cm-1): 30, 37, 42, 48, 58, 75, 83, 96, 143, 164, 176, 190, 204, 215, 268, 285, 295, 314, 342, 395, 410, 428, 450, 460, 493, 511, 520, 523, 556, 574, 587, 603, 617, 631, 673, 698, 719, 732, 757, 775, 794, 824, 830, 876, 899, 935, 965, 977, 1008, 1015, 1016, 1029, 1030, 1060, 1076, 1099, 1166, 1216, 1241, 1248, 1270, 1281, 1292, 1305, 1317, 1332, 1338, 1379, 1399, 1404, 1433, 1456, 1467, 1471, 1478, 1514, 1611, 1647, 1674, 1679, 3076, 3131, 3161, 3162, 3186, 3208, 3262, 3262, 3855, 3867
Zero-point energy: 139.2 kcal/mol
Entropy at 298.15 K (vibrations below 60 cm^-1 counted as 60): 609.5 J/(mol K)
Rotational constants (GHz): 0.369, 0.266, 0.186

32
C11H10BF3N4O3
C -0.5977 -3.1359 2.6312
C -0.8406 -2.4678 1.5007
C -0.0897 -1.2717 1.1025
N 0.8239 -0.7908 1.9900
C 1.5141 0.3137 1.7561
C 2.4771 0.7048 2.7849
C 3.2885 1.7660 2.7241
C 1.2726 1.0370 0.5617
N 1.7608 2.2286 0.0870
N 1.1878 2.4773 -1.0435
N 0.3244 1.4722 -1.3472
C -0.5096 1.5572 -2.5363
B -2.0648 1.5711 -2.2169
O -2.5789 1.9212 -1.0085
O -2.8958 1.2550 -3.2373
C 0.3501 0.5475 -0.3610
C -0.3266 -0.6525 -0.1119
O -1.2656 -1.1317 -1.0267
C -0.7953 -2.0151 -1.9444
F -0.4020 -3.1576 -1.3955
F 0.2468 -1.5269 -2.6201
F -1.7728 -2.2618 -2.7905
H -1.1869 -4.0016 2.8942
H 0.1898 -2.8213 3.2993
H -1.6285 -2.7894 0.8359
H 2.4919 0.0402 3.6386
H 3.9702 1.9692 3.5369
H 3.2860 2.4378 1.8791
H -0.2322 2.4950 -3.0187
H -0.2524 0.7544 -3.2238
H -1.9234 2.1525 -0.3485
H -3.8211 1.3232 -2.9912

C=Cc1nc(C=O)c(C(=O)O)cc1C(=O)c1n[nH]nc1N, C12H9N5O4

Frequencies (harmonic, cm-1): 26, 29, 41, 53, 76, 93, 132, 136, 163, 168, 196, 206, 255, 288, 299, 316, 332, 352, 391, 402, 413, 442, 458, 504, 515, 535, 541, 600, 622, 643, 680, 682, 704, 731, 760, 773, 776, 792, 813, 828, 892, 921, 965, 986, 993, 1015, 1032, 1037, 1077, 1091, 1181, 1193, 1216, 1259, 1271, 1286, 1308, 1323, 1345, 1373, 1390, 1421, 1445, 1463, 1484, 1487, 1555, 1570, 1573, 1627, 1657, 1680, 1702, 1746, 1801, 3038, 3154, 3188, 3212, 3247, 3342, 3575, 3673, 3701
Zero-point energy: 133.3 kcal/mol
Entropy at 298.15 K (vibrations below 60 cm^-1 counted as 60): 576.9 J/(mol K)
Rotational constants (GHz): 0.616, 0.181, 0.162

30
C12H9N5O4
C -2.3331 -0.6806 1.7431
C -2.1364 -0.8910 0.4397
C -1.2397 -0.0928 -0.4069
N -1.6484 0.0741 -1.6649
C -0.9650 0.8636 -2.5054
C -1.6426 0.8439 -3.8334
O -1.3419 1.4837 -4.8202
C 0.1912 1.5665 -2.1215
C 1.0707 2.5274 -2.9081
O 2.0453 2.9943 -2.3762
O 0.7547 2.8414 -4.1511
C 0.6295 1.3495 -0.8149
C -0.0500 0.5027 0.0424
C 0.5500 0.2648 1.3936
O 0.7421 1.1911 2.1675
C 0.9703 -1.0821 1.7357
N 0.9310 -2.1278 0.8947
N 1.4338 -3.0974 1.6063
N 1.8177 -2.8109 2.8566
C 1.5264 -1.5159 2.9621
N 1.6917 -0.7922 4.1036
H -3.0372 -1.2846 2.2956
H -1.8255 0.1052 2.2860
H -2.7067 -1.6425 -0.0895
H -2.5008 0.1613 -3.8425
H -0.0481 2.3702 -4.4676
H 1.5299 1.8532 -0.4924
H 1.5455 -4.0224 1.2317
H 2.3501 -1.1578 4.7678
H 1.6954 0.2050 3.9680

C=Cc1nc(C[C@@H]2CS[C@@H]3[C@@H]4CCC[C@@H]4C[C@@H]23)cs1, C16H21NS2

Frequencies (harmonic, cm-1): 20, 34, 46, 66, 83, 96, 108, 156, 188, 192, 230, 241, 273, 302, 320, 355, 383, 435, 457, 473, 484, 514, 534, 574, 580, 603, 622, 679, 683, 712, 731, 748, 762, 769, 800, 851, 864, 878, 898, 904, 908, 931, 934, 949, 982, 1002, 1003, 1008, 1012, 1012, 1022, 1042, 1059, 1087, 1103, 1125, 1145, 1154, 1158, 1167, 1179, 1202, 1213, 1220, 1250, 1261, 1267, 1281, 1296, 1300, 1306, 1311, 1312, 1320, 1332, 1339, 1347, 1353, 1357, 1360, 1376, 1389, 1419, 1429, 1478, 1494, 1496, 1496, 1499, 1507, 1513, 1565, 1678, 2984, 3021, 3024, 3028, 3036, 3041, 3044, 3045, 3052, 3062, 3076, 3078, 3094, 3097, 3098, 3108, 3113, 3150, 3189, 3248, 3250
Zero-point energy: 213.6 kcal/mol
Entropy at 298.15 K (vibrations below 60 cm^-1 counted as 60): 560.9 J/(mol K)
Rotational constants (GHz): 0.528, 0.191, 0.163

40
C16H21NS2
C -2.3701 -4.8320 2.0837
C -1.7867 -3.6816 2.4300
C -2.1332 -2.3716 1.8967
N -1.5128 -1.2801 2.2591
C -2.0204 -0.1782 1.6133
C -1.4044 1.1615 1.8607
C 0.0961 1.1703 1.5740
C 0.6922 2.5672 1.8348
S 2.2063 2.7581 0.8049
C 1.9778 1.1213 0.0653
C 2.3443 0.7995 -1.3800
C 2.0859 1.8943 -2.4215
C 1.5586 1.1284 -3.6328
C 0.6062 0.1206 -2.9949
C 1.3364 -0.3623 -1.7297
C 0.4061 -0.5259 -0.5043
C 0.4849 0.8532 0.1418
C -3.0467 -0.4426 0.7549
S -3.3950 -2.1191 0.7357
H -2.0569 -5.7656 2.5250
H -3.1701 -4.8698 1.3559
H -0.9872 -3.6587 3.1584
H -1.5735 1.4484 2.9017
H -1.9005 1.9053 1.2332
H 0.5778 0.4417 2.2314
H 0.9426 2.7141 2.8833
H -0.0160 3.3414 1.5378
H 2.4765 0.3920 0.7098
H 3.3756 0.4563 -1.4555
H 1.3191 2.5820 -2.0576
H 2.9755 2.4864 -2.6305
H 1.0775 1.7680 -4.3716
H 2.3791 0.6040 -4.1285
H -0.3161 0.6344 -2.7084
H 0.3294 -0.7010 -3.6547
H 1.8700 -1.2882 -1.9432
H 0.7877 -1.2785 0.1894
H -0.6009 -0.8234 -0.7973
H -0.0206 1.5779 -0.5112
H -3.5946 0.2523 0.1413

C=Cc1nc(CCl)oc1OCC, C8H10ClNO2

Frequencies (harmonic, cm-1): 25, 43, 56, 90, 124, 150, 170, 227, 240, 255, 330, 368, 395, 481, 597, 609, 627, 655, 715, 759, 772, 808, 833, 899, 924, 932, 994, 1016, 1048, 1053, 1119, 1124, 1183, 1197, 1252, 1288, 1320, 1327, 1354, 1379, 1413, 1428, 1470, 1476, 1495, 1505, 1524, 1633, 1650, 1720, 3048, 3076, 3112, 3124, 3133, 3150, 3160, 3180, 3187, 3258
Zero-point energy: 107.9 kcal/mol
Entropy at 298.15 K (vibrations below 60 cm^-1 counted as 60): 467.8 J/(mol K)
Rotational constants (GHz): 0.944, 0.591, 0.415

22
C8H10ClNO2
C 0.5966 -1.9294 2.9146
C -0.1761 -1.5514 1.8923
C 0.3340 -0.9463 0.6790
N 1.6873 -0.6933 0.4366
C 1.7209 -0.1504 -0.7296
C 2.9025 0.3554 -1.4529
Cl 2.9160 2.1471 -1.4927
O 0.5062 -0.0161 -1.3296
C -0.3641 -0.5266 -0.4071
O -1.6512 -0.5958 -0.7223
C -2.2200 0.6307 -1.2356
C -2.1599 1.7425 -0.2155
H 1.6680 -1.7959 2.8760
H 0.1661 -2.3768 3.7970
H -1.2493 -1.6868 1.9314
H 2.9147 0.0229 -2.4857
H 3.7956 0.0298 -0.9334
H -1.7001 0.8996 -2.1541
H -3.2436 0.3613 -1.4771
H -2.6507 2.6291 -0.6138
H -2.6637 1.4466 0.7025
H -1.1293 2.0039 0.0198

C=Cc1nc(CS)ns1, C5H6N2S2

Frequencies (harmonic, cm-1): 46, 90, 100, 172, 222, 249, 328, 349, 403, 518, 595, 602, 703, 730, 738, 774, 824, 853, 968, 993, 1004, 1012, 1095, 1146, 1191, 1277, 1328, 1357, 1438, 1461, 1485, 1539, 1670, 2707, 3087, 3156, 3162, 3186, 3262
Zero-point energy: 65.5 kcal/mol
Entropy at 298.15 K (vibrations below 60 cm^-1 counted as 60): 402.0 J/(mol K)
Rotational constants (GHz): 1.930, 0.776, 0.587

15
C5H6N2S2
C 0.4177 1.7377 2.3044
C 1.3681 1.0883 1.6277
C 1.0784 0.3018 0.4350
N -0.1094 0.1335 -0.0972
C 0.0095 -0.6602 -1.2001
C -1.2090 -1.0215 -1.9770
S -2.3120 -2.1163 -1.0365
N 1.1970 -1.1067 -1.5533
S 2.2824 -0.5311 -0.4590
H -0.6118 1.6975 1.9802
H 0.6607 2.3129 3.1848
H 2.4008 1.1256 1.9475
H -1.7494 -0.1236 -2.2670
H -0.9226 -1.5726 -2.8678
H -2.5003 -1.2654 -0.0217